Effects of one substituent, computed (gas phase, 298.15 K)

**Bond dissociation enthalpy (±0.4 kcal/mol)**

substituent,molecule,product,bond dissociation enthalpy (kcal/mol)
ethynyl,C#CCCC(C)N,C#C[CH2] + [CH2]C(C)N,79.5
chloro,CC(N)CCCl,[CH2]C(C)N + [CH2]Cl,89.7
nitro,CC(N)CC[N+](=O)[O-],[CH2]C(C)N + [CH2][N+](=O)[O-],92.6
cyano,CC(N)CCC#N,[CH2]C(C)N + [CH2]C#N,84.9
hydroxymethyl,CC(N)CCCO,[CH2]C(C)N + [CH2]CO,91.4
bromo,CC(N)CCBr,[CH2]C(C)N + [CH2]Br,90.9
trifluoromethyl,CC(N)CCC(F)(F)F,[CH2]C(C)N + [CH2]C(F)(F)F,94.1
formyl,CC(N)CCC=O,[CH2]C(C)N + [CH2]C=O,83.5
hydroxy,CC(N)CCO,[CH2]C(C)N + [CH2]O,89.8
carboxy,CC(N)CCC(=O)O,[CH2]C(C)N + [CH2]C(=O)O,86.9
benzyl,CC(N)CCCc1ccccc1,[CH2]C(C)N + [CH2]Cc1ccccc1,90.1
dimethylamino,CC(N)CCN(C)C,[CH2]C(C)N + [CH2]N(C)C,82.2
acetyl,CC(=O)CCC(C)N,[CH2]C(C)=O + [CH2]C(C)N,86.0
cyclopropyl,CC(N)CCC1CC1,[CH2]C(C)N + [CH2]C1CC1,86.8
H,CCC(C)N,[CH3] + [CH2]C(C)N,90.0
vinyl,C=CCCC(C)N,[CH2]C=C + [CH2]C(C)N,75.4
methylsulfonyl,CC(N)CCS(C)(=O)=O,[CH2]C(C)N + [CH2]S(C)(=O)=O,94.8
methyl,CCCC(C)N,[CH2]C + [CH2]C(C)N,89.0
mercapto,CC(N)CCS,[CH2]C(C)N + [CH2]S,84.3
amino,CC(N)CCN,[CH2]C(C)N + [CH2]N,82.9

**Deprotonation enthalpy (±0.5 kcal/mol)**

substituent,molecule,product,deprotonation enthalpy (kcal/mol)
difluoromethyl,CS(=O)CC(=S)OCC(F)F,CS(=O)[CH-]C(=S)OCC(F)F,332.4
4-cyanophenyl,CS(=O)CC(=S)OCc1ccc(C#N)cc1,CS(=O)[CH-]C(=S)OCc1ccc(C#N)cc1,332.2
propargyl,C#CCCOC(=S)CS(C)=O,C#CCCOC(=S)[CH-]S(C)=O,337.0
methoxycarbonyl,COC(=O)COC(=S)CS(C)=O,COC(=O)COC(=S)[CH-]S(C)=O,334.2
H,COC(=S)CS(C)=O,COC(=S)[CH-]S(C)=O,339.1
amino,CS(=O)CC(=S)OCN,CS(=O)[CH-]C(=S)OCN,339.5

**Oxime formation with NO (±0.9 kcal/mol)**

substituent,molecule,product,reaction enthalpy (kcal/mol)
chloro,O=C(CCc1ccccc1)c1cccc(Cl)c1,ON=C(CCc1ccccc1)c1cccc(Cl)c1 + O,-11.4
vinyl,C=Cc1cccc(C(=O)CCc2ccccc2)c1,C=Cc1cccc(C(CCc2ccccc2)=NO)c1 + O,-9.8
ethynyl,C#Cc1cccc(C(=O)CCc2ccccc2)c1,C#Cc1cccc(C(CCc2ccccc2)=NO)c1 + O,-10.9
hydroxy,O=C(CCc1ccccc1)c1cccc(O)c1,ON=C(CCc1ccccc1)c1cccc(O)c1 + O,-10.1
H,O=C(CCc1ccccc1)c1ccccc1,ON=C(CCc1ccccc1)c1ccccc1 + O,-10.8
methyl,Cc1cccc(C(=O)CCc2ccccc2)c1,Cc1cccc(C(CCc2ccccc2)=NO)c1 + O,-11.0
fluoro,O=C(CCc1ccccc1)c1cccc(F)c1,ON=C(CCc1ccccc1)c1cccc(F)c1 + O,-11.4
methoxy,COc1cccc(C(=O)CCc2ccccc2)c1,COc1cccc(C(CCc2ccccc2)=NO)c1 + O,-9.8
amino,Nc1cccc(C(=O)CCc2ccccc2)c1,Nc1cccc(C(CCc2ccccc2)=NO)c1 + O,-9.3
hydroxymethyl,O=C(CCc1ccccc1)c1cccc(CO)c1,OCc1cccc(C(CCc2ccccc2)=NO)c1 + O,-10.0
methylthio,CSc1cccc(C(=O)CCc2ccccc2)c1,CSc1cccc(C(CCc2ccccc2)=NO)c1 + O,-9.7
ethyl,CCc1cccc(C(=O)CCc2ccccc2)c1,CCc1cccc(C(CCc2ccccc2)=NO)c1 + O,-9.3
aminomethyl,NCc1cccc(C(=O)CCc2ccccc2)c1,NCc1cccc(C(CCc2ccccc2)=NO)c1 + O,-11.4
bromo,O=C(CCc1ccccc1)c1cccc(Br)c1,ON=C(CCc1ccccc1)c1cccc(Br)c1 + O,-11.4
mercapto,O=C(CCc1ccccc1)c1cccc(S)c1,ON=C(CCc1ccccc1)c1cccc(S)c1 + O,-10.2
cyano,N#Cc1cccc(C(=O)CCc2ccccc2)c1,N#Cc1cccc(C(CCc2ccccc2)=NO)c1 + O,-8.4